# Bond dissociation enthalpy by substituent, calculated (isolated molecules, 298.15 K, ±0.02 eV)

substituent	molecule	product	bond dissociation enthalpy (eV)
isopropyl	CC(C)CC(=O)CP(=O)(O)O	CC(C)[CH]C(=O)CP(=O)(O)O + [H]	3.968
acetamido	CC(=O)NCC(=O)CP(=O)(O)O	CC(=O)N[CH]C(=O)CP(=O)(O)O + [H]	3.782
methylthio	CSCC(=O)CP(=O)(O)O	CS[CH]C(=O)CP(=O)(O)O + [H]	3.661
trifluoromethyl	O=C(CC(F)(F)F)CP(=O)(O)O	O=C([CH]C(F)(F)F)CP(=O)(O)O + [H]	4.271
phenyl	O=C(Cc1ccccc1)CP(=O)(O)O	O=C([CH]c1ccccc1)CP(=O)(O)O + [H]	3.636
H	CC(=O)CP(=O)(O)O	[CH2]C(=O)CP(=O)(O)O + [H]	4.182
tert-butyl	CC(C)(C)CC(=O)CP(=O)(O)O	CC(C)(C)[CH]C(=O)CP(=O)(O)O + [H]	4.006
acetyl	CC(=O)CC(=O)CP(=O)(O)O	CC(=O)[CH]C(=O)CP(=O)(O)O + [H]	4.085